Calculated geometry (isolated molecules, Å, at the energy minimum)

**N#Cc1ccc(/C=C/[C@H]2C[C@@H]2O)cc1, C12H11NO**

25
C12H11NO
H -0.0404 -3.8417 -1.0058
H 0.3375 4.4344 -1.6170
C -0.4004 2.6597 -0.5019
C 0.0230 -1.8084 -0.3295
C 0.9894 -1.4550 1.8410
C 0.8565 -3.6788 0.9386
H 1.2762 -0.7872 2.6421
C 0.2512 -3.1676 -0.2135
C 1.2235 -2.8153 1.9699
H -0.4587 -1.4345 -1.2213
H 1.6871 -3.2117 2.8612
H -0.3815 0.6837 -1.4089
H -2.0772 2.5579 -1.9606
H 0.3851 1.0757 1.5228
C 1.0931 -5.0869 1.0605
N 1.2857 -6.2250 1.1578
C 0.3942 -0.9238 0.6919
H -2.8170 4.1235 -0.3031
H 0.3213 2.8960 -2.6084
C -0.2026 1.2074 -0.4748
O -2.1506 4.3925 -0.9387
C -0.0647 3.4441 -1.7623
C -1.4808 3.2509 -1.3785
H -0.2343 3.1867 0.4277
C 0.1845 0.5233 0.6107

Rotational constants (GHz): 3.058, 0.215, 0.208

**N#Cc1ccc(/C=C\[C@H]2C[C@H]2O)cc1, C12H11NO**

25
C12H11NO
H -0.9835 -2.2897 -1.0157
C 0.2162 -0.7740 -1.7777
C -0.7903 -1.4488 2.9532
C -0.7461 0.4620 0.9312
N -1.1320 0.6486 5.7415
H -0.7681 1.2049 0.1473
H -0.9813 1.9086 2.5004
H -0.8327 1.4403 -3.5019
H 1.0328 2.5334 -2.4114
C 1.0567 0.4283 -1.6778
H 1.2813 0.7787 -0.6813
H 0.1920 -1.2492 -2.7508
C -0.6628 -1.8361 1.6295
H -0.8125 -2.1855 3.7429
C 2.1396 0.6438 -2.7210
C 0.9354 1.5059 -2.7400
C -1.0263 0.3173 4.6365
C -0.8787 0.8623 2.2517
H 2.1973 -0.0948 -3.5069
O 0.0654 1.3051 -3.8122
H -0.5857 -2.8871 1.3859
H 3.0790 1.0649 -2.3996
C -0.4842 -1.3547 -0.7908
C -0.6186 -0.8913 0.5978
C -0.8929 -0.0928 3.2693

Rotational constants (GHz): 1.854, 0.287, 0.266

**N#Cc1ccc(/C=C\[C@H]2C[C@@H]2O)cc1, C12H11NO**

25
C12H11NO
H 2.0100 1.9660 0.5303
H -1.1003 0.2848 3.3119
C -0.8957 -0.6568 2.8166
O -2.0211 -1.3424 2.3520
H -2.1836 -0.3213 -2.1827
H 0.9309 -1.0137 4.0213
H 1.3917 1.0814 -4.0771
C -1.0296 0.0694 -4.5515
H 0.2427 -2.5038 3.2086
C 1.3062 1.1423 0.5376
C 0.6751 0.8454 -0.7544
H 2.3766 1.5448 -1.8602
C -0.6221 0.3285 -0.8634
C 0.3130 -1.4273 3.2369
N -1.4953 -0.1469 -5.5899
H 1.6607 0.8608 2.5641
C 0.2929 -0.7079 1.9047
C -0.4523 0.3367 -3.2668
C -1.1812 0.0739 -2.1062
C 1.1249 0.4908 1.6968
H -2.4891 -1.7019 3.1085
C 1.3813 1.1273 -1.9302
C 0.8345 0.8709 -3.1761
H 0.1392 -1.3455 1.0454
H -1.2093 0.1447 0.0241

Rotational constants (GHz): 1.479, 0.331, 0.280